**Electron affinities of radicals, computed (gas phase, 298.15 K, from a machine-learned potential, ±2 kJ/mol)**

radical: anion, electron affinity (kJ/mol)
CN(C)CS[CH]S(C)(=O)=O: CN(C)CS[CH-]S(C)(=O)=O, 221.5
[CH2]S(=O)(=O)CSCN(C)C: [CH2-]S(=O)(=O)CSCN(C)C, 226.8